Conformers, calculated (isolated molecules, atoms numbered as in the SMILES, hydrogens last, machine-learned potential, ±0.4 kJ/mol)

C=Cc1ccnc2c1[C@@H](C(=O)[C@]1(C(C)(C)C)CCN[C@@H]1C)CO2

conformer: shape, ΔE (kJ/mol)
1: C1-C2-C3-C4 14°; C8-C9-C10-O11 3°; C9-C10-C12-C13 129°; C10-C12-C13-C14 -170°, 0.0
2: C1-C2-C3-C4 -31°; C8-C9-C10-O11 57°; C9-C10-C12-C13 165°; C10-C12-C13-C14 67°, 2.4
3: C1-C2-C3-C4 8°; C8-C9-C10-O11 -104°; C9-C10-C12-C13 120°; C10-C12-C13-C14 -171°, 5.8
4: C1-C2-C3-C4 -13°; C8-C9-C10-O11 41°; C9-C10-C12-C13 150°; C10-C12-C13-C14 -53°, 10.7
5: C1-C2-C3-C4 -31°; C8-C9-C10-O11 6°; C9-C10-C12-C13 107°; C10-C12-C13-C14 -65°, 11.5

C=Cc1ccnc2c1[C@@H](C(=O)[C@]1(C(C)(C)C)CCN[C@H]1C)CO2

1: C1-C2-C3-C4 -38°; C8-C9-C10-O11 14°; C9-C10-C12-C13 100°; C10-C12-C13-C14 69°, 0.0
2: C1-C2-C3-C4 12°; C8-C9-C10-O11 56°; C9-C10-C12-C13 130°; C10-C12-C13-C14 73°, 4.3
3: C1-C2-C3-C4 -29°; C8-C9-C10-O11 12°; C9-C10-C12-C13 102°; C10-C12-C13-C14 53°, 6.2
4: C1-C2-C3-C4 -31°; C8-C9-C10-O11 46°; C9-C10-C12-C13 170°; C10-C12-C13-C14 60°, 8.2
5: C1-C2-C3-C4 31°; C8-C9-C10-O11 54°; C9-C10-C12-C13 -79°; C10-C12-C13-C14 58°, 13.0

COC(=O)[C@@H](C=O)/C=C/OC(F)(F)F

1: C1-O2-C3-O4 4°; O2-C3-C5-C6 83°; C3-C5-C6-O7 2°; C3-C5-C8-C9 137°; C8-C9-O10-C11 173°, 0.0
2: C1-O2-C3-O4 -1°; O2-C3-C5-C6 127°; C3-C5-C6-O7 -132°; C3-C5-C8-C9 -28°; C8-C9-O10-C11 -168°, 0.6
3: C1-O2-C3-O4 -3°; O2-C3-C5-C6 -82°; C3-C5-C6-O7 2°; C3-C5-C8-C9 126°; C8-C9-O10-C11 174°, 2.1
4: C1-O2-C3-O4 1°; O2-C3-C5-C6 68°; C3-C5-C6-O7 124°; C3-C5-C8-C9 122°; C8-C9-O10-C11 -180°, 2.3
5: C1-O2-C3-O4 -2°; O2-C3-C5-C6 157°; C3-C5-C6-O7 131°; C3-C5-C8-C9 106°; C8-C9-O10-C11 -171°, 3.4

COC(=O)[C@@H](C=O)/C=C\OC(F)(F)F

1: C1-O2-C3-O4 4°; O2-C3-C5-C6 82°; C3-C5-C6-O7 1°; C3-C5-C8-C9 152°; C8-C9-O10-C11 -171°, 0.0
2: C1-O2-C3-O4 0°; O2-C3-C5-C6 65°; C3-C5-C6-O7 122°; C3-C5-C8-C9 112°; C8-C9-O10-C11 -176°, 3.8
3: C1-O2-C3-O4 -2°; O2-C3-C5-C6 160°; C3-C5-C6-O7 130°; C3-C5-C8-C9 99°; C8-C9-O10-C11 176°, 4.9
4: C1-O2-C3-O4 -2°; O2-C3-C5-C6 160°; C3-C5-C6-O7 129°; C3-C5-C8-C9 98°; C8-C9-O10-C11 -172°, 4.9
5: C1-O2-C3-O4 0°; O2-C3-C5-C6 113°; C3-C5-C6-O7 -125°; C3-C5-C8-C9 136°; C8-C9-O10-C11 -175°, 5.0

N#C/C=C/COO

1: C3-C4-C5-O6 1°; C4-C5-O6-O7 72°; C5-O6-O7-H12 122°, 0.0
2: C3-C4-C5-O6 -120°; C4-C5-O6-O7 72°; C5-O6-O7-H12 -112°, 1.9
3: C3-C4-C5-O6 128°; C4-C5-O6-O7 -65°; C5-O6-O7-H12 -126°, 3.0
4: C3-C4-C5-O6 -1°; C4-C5-O6-O7 176°; C5-O6-O7-H12 121°, 3.5
5: C3-C4-C5-O6 120°; C4-C5-O6-O7 71°; C5-O6-O7-H12 -131°, 4.8

N#C/C=C\COO

1: C3-C4-C5-O6 1°; C4-C5-O6-O7 -80°; C5-O6-O7-H12 123°; hydrogen bond O7-H···N1 2.26 Å, 0.0
2: C3-C4-C5-O6 132°; C4-C5-O6-O7 -64°; C5-O6-O7-H12 -110°, 2.4
3: C3-C4-C5-O6 129°; C4-C5-O6-O7 72°; C5-O6-O7-H12 -146°, 5.3
4: C3-C4-C5-O6 127°; C4-C5-O6-O7 171°; C5-O6-O7-H12 112°, 5.7